## Effects of one substituent (calculated, gas phase, 298.15 K, machine-learned potential, ±2 kJ/mol)

### Bond dissociation enthalpy

{"substituent": "2-furyl", "molecule": "CP(C)CC(N)(O)c1ccco1", "product": "CP(C)C[C](N)c1ccco1 + [OH]", "bond_dissociation_enthalpy_kj_per_mol": 335.5}
{"substituent": "isopropenyl", "molecule": "C=C(C)C(N)(O)CP(C)C", "product": "C=C(C)[C](N)CP(C)C + [OH]", "bond_dissociation_enthalpy_kj_per_mol": 337.5}
{"substituent": "4-cyanophenyl", "molecule": "CP(C)CC(N)(O)c1ccc(C#N)cc1", "product": "CP(C)C[C](N)c1ccc(C#N)cc1 + [OH]", "bond_dissociation_enthalpy_kj_per_mol": 341.2}
{"substituent": "nitro", "molecule": "CP(C)CC(N)(O)[N+](=O)[O-]", "product": "CP(C)C[C](N)[N+](=O)[O-] + [OH]", "bond_dissociation_enthalpy_kj_per_mol": 348.7}
{"substituent": "H", "molecule": "CP(C)CC(N)O", "product": "CP(C)C[CH]N + [OH]", "bond_dissociation_enthalpy_kj_per_mol": 390.4}
{"substituent": "hydroxy", "molecule": "CP(C)CC(N)(O)O", "product": "CP(C)C[C](N)O + [OH]", "bond_dissociation_enthalpy_kj_per_mol": 423.1}

{"substituent": "methylsulfonyl", "molecule": "COC(=O)C1CCN(S(C)(=O)=O)CC1", "product": "COC(=O)C1[CH]CN(S(C)(=O)=O)CC1 + [H]", "bond_dissociation_enthalpy_kj_per_mol": 422.7}
{"substituent": "cyclopropyl", "molecule": "COC(=O)C1CCN(C2CC2)CC1", "product": "COC(=O)C1[CH]CN(C2CC2)CC1 + [H]", "bond_dissociation_enthalpy_kj_per_mol": 422.7}
{"substituent": "nitro", "molecule": "COC(=O)C1CCN([N+](=O)[O-])CC1", "product": "COC(=O)C1[CH]CN([N+](=O)[O-])CC1 + [H]", "bond_dissociation_enthalpy_kj_per_mol": 422.7}
{"substituent": "mercapto", "molecule": "COC(=O)C1CCN(S)CC1", "product": "COC(=O)C1[CH]CN(S)CC1 + [H]", "bond_dissociation_enthalpy_kj_per_mol": 422.7}
{"substituent": "benzyl", "molecule": "COC(=O)C1CCN(Cc2ccccc2)CC1", "product": "COC(=O)C1[CH]CN(Cc2ccccc2)CC1 + [H]", "bond_dissociation_enthalpy_kj_per_mol": 422.8}
{"substituent": "carboxy", "molecule": "COC(=O)C1CCN(C(=O)O)CC1", "product": "COC(=O)C1[CH]CN(C(=O)O)CC1 + [H]", "bond_dissociation_enthalpy_kj_per_mol": 423.3}
{"substituent": "acetyl", "molecule": "COC(=O)C1CCN(C(C)=O)CC1", "product": "COC(=O)C1[CH]CN(C(C)=O)CC1 + [H]", "bond_dissociation_enthalpy_kj_per_mol": 423.4}
{"substituent": "phenyl", "molecule": "COC(=O)C1CCN(c2ccccc2)CC1", "product": "COC(=O)C1[CH]CN(c2ccccc2)CC1 + [H]", "bond_dissociation_enthalpy_kj_per_mol": 423.4}

### Deprotonation enthalpy

{"substituent": "nitro", "molecule": "O=C(O)N1CCOC([N+](=O)[O-])C1", "product": "O=C(O)N1CCO[C-]([N+](=O)[O-])C1", "deprotonation_enthalpy_kj_per_mol": 1472.4}
{"substituent": "formyl", "molecule": "O=CC1CN(C(=O)O)CCO1", "product": "O=C[C-]1CN(C(=O)O)CCO1", "deprotonation_enthalpy_kj_per_mol": 1488.2}
{"substituent": "acetyl", "molecule": "CC(=O)C1CN(C(=O)O)CCO1", "product": "CC(=O)[C-]1CN(C(=O)O)CCO1", "deprotonation_enthalpy_kj_per_mol": 1503.2}
{"substituent": "carboxy", "molecule": "O=C(O)C1CN(C(=O)O)CCO1", "product": "O=C(O)[C-]1CN(C(=O)O)CCO1", "deprotonation_enthalpy_kj_per_mol": 1511.5}
{"substituent": "methoxycarbonyl", "molecule": "COC(=O)C1CN(C(=O)O)CCO1", "product": "COC(=O)[C-]1CN(C(=O)O)CCO1", "deprotonation_enthalpy_kj_per_mol": 1520.0}
{"substituent": "methylsulfonyl", "molecule": "CS(=O)(=O)C1CN(C(=O)O)CCO1", "product": "CS(=O)(=O)[C-]1CN(C(=O)O)CCO1", "deprotonation_enthalpy_kj_per_mol": 1520.7}
{"substituent": "cyano", "molecule": "N#CC1CN(C(=O)O)CCO1", "product": "N#C[C-]1CN(C(=O)O)CCO1", "deprotonation_enthalpy_kj_per_mol": 1526.7}
{"substituent": "carbamoyl", "molecule": "NC(=O)C1CN(C(=O)O)CCO1", "product": "NC(=O)[C-]1CN(C(=O)O)CCO1", "deprotonation_enthalpy_kj_per_mol": 1541.3}